**Bonds broken and formed, calculated (isolated molecules, 298.15 K, bond dissociation enthalpies in kJ/mol, ±2 kJ/mol)**

C#CCc1ccc(C#C)s1 + hydrogen fluoride (F) → fluoromethylacetylene (C#CCF) + 2-ethynylthiophene (C#Cc1cccs1): ΔH 67.4 kJ/mol
  broken: C-C in C#CCc1ccc(C#C)s1 396.9, F-H in hydrogen fluoride (F) 570.3
  formed: C-F in fluoromethylacetylene (C#CCF) 407.9, C-H in 2-ethynylthiophene (C#Cc1cccs1) 491.9

C#Cc1ccc(Br)s1 + chloromethane (CCl) → methane (C) + C#Cc1cc(Cl)c(Br)s1: ΔH -10.7 kJ/mol
  broken: H-C in C#Cc1ccc(Br)s1 489.9, C-Cl in chloromethane (CCl) 349.7
  formed: H-C in methane (C) 438.0, C-Cl in C#Cc1cc(Cl)c(Br)s1 412.3